## Conformers of OCC=C=CC[SiH3] (calculated, isolated molecules, atoms numbered as in the SMILES, hydrogens last, machine-learned potential, ±0.004 eV)

conformer: shape, relative energy (eV)
1: H8-O1-C2-C3 -57°; O1-C2-C3-C4 118°; C4-C5-C6-Si7 -108°, 0.000
2: H8-O1-C2-C3 58°; O1-C2-C3-C4 -120°; C4-C5-C6-Si7 -104°, 0.005
3: H8-O1-C2-C3 172°; O1-C2-C3-C4 125°; C4-C5-C6-Si7 -104°, 0.061
4: H8-O1-C2-C3 171°; O1-C2-C3-C4 125°; C4-C5-C6-Si7 -107°, 0.061